## Computed heats of reaction (isolated molecules, 298.15 K, machine-learned potential, ±3 kJ/mol)

reaction	heat of reaction (kJ/mol)	Gibbs energy of reaction (kJ/mol)
O=[N+]([O-])c1sc(C2CC2)nc1C1CC1 + water (O) -> c1sc(C2CC2)nc1C1CC1 + nitric acid (O[N+](=O)[O-])	109.5	103.2
Clc1ccc(Br)nn1 + hydrogen bromide (Br) -> Brc1ccc(Br)nn1 + hydrogen chloride (Cl)	-2.7	-1.1
acetylene (C#C) + Cc1ccc(-c2ccccc2)nn1 -> C#Cc1ccc(-c2ccccc2)nn1 + methane (C)	-16.7	-13.7